# Electron affinities of radicals, computed (gas phase, 298.15 K, ±0.02 eV)

radical	anion	electron affinity (eV)
N#C[CH]C(=O)C(F)(F)F	N#C[CH-]C(=O)C(F)(F)F	3.624